Computed reaction enthalpies from bond strengths (isolated molecules, 298.15 K, bond dissociation enthalpies in kJ/mol, from a machine-learned potential, ±2 kJ/mol)

CSCCc1cccc(O)c1 + hydrogen sulfide (S) -> CSCS + Cc1cccc(O)c1; broken C-C in CSCCc1cccc(O)c1 294.2, S-H in hydrogen sulfide (S) 380.5; formed C-S in CSCS 280.5, C-H in Cc1cccc(O)c1 374.8; ΔH 674.7 - 655.3 = 19.4 kJ/mol